Calculated torsional profiles of COC(=O)c1ncccn1 (gas phase, the rest relaxed at each angle, atoms numbered as in the SMILES, hydrogens last, ±0.004 eV)

O2-C3-C5-N6 angle (degrees): relative energy (eV)
0: 0.004
15: 0.002
30: 0.000
45: 0.003
60: 0.011
75: 0.022
90: 0.027
105: 0.023
120: 0.013
135: 0.003
150: 0.000
165: 0.002
180: 0.004
195: 0.002
210: 0.000
225: 0.003
240: 0.013
255: 0.023
270: 0.027
285: 0.022
300: 0.011
315: 0.003
330: 0.000
345: 0.002